Conformers, computed (isolated molecules, atoms numbered as in the SMILES, hydrogens last, ±0.4 kJ/mol):

CN(C)/C=C\C=C\B(O)O:

conformer,shape,ΔE (kJ/mol)
1,C1-N2-C4-C5 -4°; C4-C5-C6-C7 -177°; C6-C7-B8-O9 -179°; C7-B8-O9-H21 0°; C7-B8-O10-H22 -180°,0.0
2,C1-N2-C4-C5 -4°; C4-C5-C6-C7 -176°; C6-C7-B8-O9 -172°; C7-B8-O9-H21 -180°; C7-B8-O10-H22 3°,4.5
3,C1-N2-C4-C5 -173°; C4-C5-C6-C7 -175°; C6-C7-B8-O9 178°; C7-B8-O9-H21 0°; C7-B8-O10-H22 180°,6.7

C1CC[C@H]2OCCCC[C@H]2CNC1:

conformer,shape,ΔE (kJ/mol)
1,differs in other angles,0.0
2,differs in other angles,12.8
3,differs in other angles,15.2
4,differs in other angles,16.2
5,differs in other angles,22.8

C1CC[C@H]2OCCCC[C@@H]2CNC1:

conformer,shape,ΔE (kJ/mol)
1,differs in other angles,0.0
2,differs in other angles,0.4
3,differs in other angles,10.9
4,differs in other angles,12.9
5,differs in other angles,13.1

Cn1nnc(COc2cnns2)n1:

conformer,shape,ΔE (kJ/mol)
1,N4-C5-C6-O7 -118°; C5-C6-O7-C8 71°; C6-O7-C8-C9 1°,0.0
2,N4-C5-C6-O7 123°; C5-C6-O7-C8 -70°; C6-O7-C8-C9 0°,0.1
3,N4-C5-C6-O7 -87°; C5-C6-O7-C8 179°; C6-O7-C8-C9 2°,2.8
4,N4-C5-C6-O7 -79°; C5-C6-O7-C8 -77°; C6-O7-C8-C9 0°,3.0
5,N4-C5-C6-O7 -74°; C5-C6-O7-C8 -76°; C6-O7-C8-C9 176°,3.2

CCO[C@]1(NO)[C@H](C)[C@H](CO)[C@@](C)([Si](C)(C)C)[C@@H]1S(C)(=O)=O:

conformer,shape,ΔE (kJ/mol)
1,C1-C2-O3-C4 170°; C2-O3-C4-N5 33°; O3-C4-N5-O6 172°; C4-N5-O6-H29 -101°; C7-C9-C10-O11 70°; hydrogen bond O6-H···O21 1.98 Å,0.0
2,C1-C2-O3-C4 171°; C2-O3-C4-N5 31°; O3-C4-N5-O6 172°; C4-N5-O6-H29 -100°; C7-C9-C10-O11 169°; hydrogen bond O6-H···O21 1.98 Å,2.0
3,C1-C2-O3-C4 162°; C2-O3-C4-N5 64°; O3-C4-N5-O6 -70°; C4-N5-O6-H29 -124°; C7-C9-C10-O11 63°,2.2
4,C1-C2-O3-C4 175°; C2-O3-C4-N5 40°; O3-C4-N5-O6 53°; C4-N5-O6-H29 67°; C7-C9-C10-O11 -57°; hydrogen bond O6-H···O22 1.79 Å,8.4
5,C1-C2-O3-C4 71°; C2-O3-C4-N5 32°; O3-C4-N5-O6 72°; C4-N5-O6-H29 -123°; C7-C9-C10-O11 166°,9.0

CCO[C@]1(NO)[C@H](S(C)(=O)=O)[C@](C)([Si](C)(C)C)[C@@H](CO)[C@H]1C:

conformer,shape,ΔE (kJ/mol)
1,C1-C2-O3-C4 -171°; C2-O3-C4-N5 -144°; O3-C4-N5-O6 -55°; C4-N5-O6-H29 53°; C4-C7-S8-C9 61°; hydrogen bond O6-H···O3 2.13 Å,0.0
2,C1-C2-O3-C4 174°; C2-O3-C4-N5 -59°; O3-C4-N5-O6 -38°; C4-N5-O6-H29 -55°; C4-C7-S8-C9 -60°; hydrogen bond O6-H···O10 1.82 Å,4.3
3,C1-C2-O3-C4 173°; C2-O3-C4-N5 -53°; O3-C4-N5-O6 -49°; C4-N5-O6-H29 -42°; C4-C7-S8-C9 -59°; hydrogen bond N5-H···O20 2.19 Å; hydrogen bond O6-H···O10 1.81 Å,11.0
4,C1-C2-O3-C4 -170°; C2-O3-C4-N5 -64°; O3-C4-N5-O6 63°; C4-N5-O6-H29 125°; C4-C7-S8-C9 160°; hydrogen bond N5-H···O11 2.14 Å,29.3
5,C1-C2-O3-C4 -173°; C2-O3-C4-N5 -153°; O3-C4-N5-O6 49°; C4-N5-O6-H29 -46°; C4-C7-S8-C9 169°; hydrogen bond O6-H···O3 2.03 Å,31.9